## Calculated conformers (gas phase, atoms numbered as in the SMILES, hydrogens last, ±0.1 kcal/mol)

### C[Si](C)(C)/C(CN)=N/O

conformer	shape	ΔE (kcal/mol)
1	C1-Si2-C5-C6 53°; Si2-C5-C6-N7 -109°; C5-C6-N7-H21 -57°; C5-N8-O9-H23 178°	0.00
2	C1-Si2-C5-C6 -55°; Si2-C5-C6-N7 -132°; C5-C6-N7-H21 63°; C5-N8-O9-H23 -21°; hydrogen bond O9-H···N7 1.83 Å	2.29
3	C1-Si2-C5-C6 166°; Si2-C5-C6-N7 -90°; C5-C6-N7-H21 68°; C5-N8-O9-H23 -180°	3.26

### C[Si](C)(C)/C(CN)=N\O

conformer	shape	ΔE (kcal/mol)
1	C1-Si2-C5-C6 107°; Si2-C5-C6-N7 -66°; C5-C6-N7-H21 -69°; C5-N8-O9-H23 -180°	0.00
2	C1-Si2-C5-C6 -119°; Si2-C5-C6-N7 180°; C5-C6-N7-H21 -57°; C5-N8-O9-H23 -180°	0.72

### C[Si](C)(C)/C(COC(F)(F)F)=N/O

conformer	shape	ΔE (kcal/mol)
1	C1-Si2-C5-C6 -60°; Si2-C5-C6-O7 -2°; C5-C6-O7-C8 177°; C6-O7-C8-F9 179°; C5-N12-O13-H25 -180°	0.00
2	C1-Si2-C5-C6 173°; Si2-C5-C6-O7 -89°; C5-C6-O7-C8 173°; C6-O7-C8-F9 178°; C5-N12-O13-H25 180°	3.27

### C[Si](C)(C)/C(CS(C)(=O)=O)=N/O

conformer	shape	ΔE (kcal/mol)
1	C1-Si2-C5-C6 -135°; Si2-C5-C6-S7 -80°; C5-C6-S7-C8 -63°; C5-N11-O12-H27 176°	0.00
2	C1-Si2-C5-C6 96°; Si2-C5-C6-S7 -76°; C5-C6-S7-C8 -175°; C5-N11-O12-H27 -180°	2.94